## Tautomers, computed (gas phase, 298.15 K, machine-learned potential, ±0.4 kcal/mol)

tautomer A: tautomer B | ΔH (A to B) (kcal/mol) | ΔG (A to B) (kcal/mol)
- N#CCC(=O)OCCN: N#CC=C(O)OCCN | 14.8 | 16.1